Reaction enthalpies from bond strengths, calculated (gas phase, 298.15 K, bond dissociation enthalpies in kcal/mol, ±0.5 kcal/mol):

C#CCCCCN=[N+]=[N-] + OO (hydrogen peroxide) -> C#CCCO ((2-hydroxyethyl)acetylene) + [N-]=[N+]=NCCO; broken C-C in C#CCCCCN=[N+]=[N-] 91.5, O-O in OO (hydrogen peroxide) 50.1; formed C-O in C#CCCO ((2-hydroxyethyl)acetylene) 96.0, C-O in [N-]=[N+]=NCCO 96.0; ΔH 141.6 - 192.0 = -50.4 kcal/mol

C=CCC=CC(=O)CO + [H][H] (hydrogen) -> CC=CC(=O)CO + C=C (ethylene); broken C-C in C=CCC=CC(=O)CO 83.1, H-H in [H][H] (hydrogen) 104.1; formed C-H in CC=CC(=O)CO 85.0, C-H in C=C (ethylene) 110.5; ΔH 187.2 - 195.5 = -8.3 kcal/mol

ON=Cc1csnn1 + O (water) -> OC=NO + c1csnn1; broken C-C in ON=Cc1csnn1 116.3, O-H in O (water) 118.6; formed C-O in OC=NO 111.4, C-H in c1csnn1 116.9; ΔH 234.9 - 228.3 = 6.6 kcal/mol

COCc1cccnc1 (3-methoxymethylpyridine) + Cl (hydrogen chloride) -> ClCc1cccnc1 (3-chloromethylpyridine) + CO (methanol); broken C-O in COCc1cccnc1 (3-methoxymethylpyridine) 72.9, Cl-H in Cl (hydrogen chloride) 103.0; formed C-Cl in ClCc1cccnc1 (3-chloromethylpyridine) 71.3, O-H in CO (methanol) 104.7; ΔH 175.9 - 176.0 = -0.1 kcal/mol